Calculated proton affinities (isolated molecules, 298.15 K, from a machine-learned potential, ±0.02 eV):

**COC(=O)C(C)CNC(C)=O**

| ion formed | atom | proton affinity (eV) |
| --- | --- | --- |
| COC(=O)C(C)CNC(C)=[OH+] | O | 9.715 |

**C#CC1CC(C)CCC1=O**

| ion formed | atom | proton affinity (eV) |
| --- | --- | --- |
| C#CC1CC(C)CCC1=[OH+] | O | 8.864 |

**CN(C)COC(=O)C(O)N(C)C**

| ion formed | atom | proton affinity (eV) |
| --- | --- | --- |
| CN(C)C(O)C(=O)OC[NH+](C)C | N | 9.783 |

**NC(=O)c1ccc(-c2ccccc2)nc1**

| ion formed | atom | proton affinity (eV) |
| --- | --- | --- |
| NC(=O)c1ccc(-c2ccccc2)[nH+]c1 | N | 9.802 |
| NC(=[OH+])c1ccc(-c2ccccc2)nc1 | O | 9.173 |

**CC(=O)NCOc1cccc(Br)c1**

| ion formed | atom | proton affinity (eV) |
| --- | --- | --- |
| CC(=[OH+])NCOc1cccc(Br)c1 | O | 9.107 |

**COC(=O)N1CCOC(C#N)C1**

| ion formed | atom | proton affinity (eV) |
| --- | --- | --- |
| COC(=[OH+])N1CCOC(C#N)C1 | O | 8.880 |
| COC(=O)N1CCOC(C#[NH+])C1 | N | 8.152 |
| C[OH+]C(=O)N1CCOC(C#N)C1 | O | 8.018 |
| COC(=O)N1CC[OH+]C(C#N)C1 | O | 7.813 |

**CNc1cccc(NC(C)=O)c1**

| ion formed | atom | proton affinity (eV) |
| --- | --- | --- |
| C[NH2+]c1cccc(NC(C)=O)c1 | N | 9.630 |
| CNc1cccc(NC(C)=[OH+])c1 | O | 9.538 |

**COC(=O)c1ccnc(C(F)(F)F)c1**

| ion formed | atom | proton affinity (eV) |
| --- | --- | --- |
| COC(=O)c1cc[nH+]c(C(F)(F)F)c1 | N | 9.145 |
| COC(=[OH+])c1ccnc(C(F)(F)F)c1 | O | 8.170 |
| C[OH+]C(=O)c1ccnc(C(F)(F)F)c1 | O | 7.294 |